**Computed vibrations of FC(F)(F)Oc1ccc(C[C@H]2CC[C@H]3CCCCO[C@H]3C2)cc1, C18H23F3O2 (isolated molecules, harmonic)**

Vibrational wavenumbers, cm⁻¹: 18, 22, 27, 38, 61, 74, 81, 128, 157, 159, 204, 220, 244, 283, 290, 315, 330, 349, 361, 374, 388, 400, 423, 447, 466, 482, 491, 515, 536, 552, 582, 622, 622, 640, 659, 681, 754, 782, 795, 810, 822, 838, 841, 851, 851, 873, 915, 925, 936, 946, 952, 965, 971, 982, 988, 1002, 1030, 1039, 1078, 1086, 1095, 1113, 1116, 1119, 1140, 1152, 1161, 1166, 1185, 1203, 1208, 1222, 1231, 1247, 1253, 1261, 1264, 1276, 1286, 1296, 1306, 1314, 1321, 1332, 1335, 1339, 1355, 1356, 1373, 1384, 1388, 1394, 1397, 1402, 1409, 1415, 1424, 1448, 1476, 1483, 1490, 1494, 1495, 1500, 1504, 1514, 1549, 1637, 1657, 2953, 2991, 3008, 3011, 3016, 3018, 3025, 3027, 3028, 3030, 3031, 3065, 3069, 3072, 3074, 3076, 3078, 3082, 3084, 3174, 3181, 3213, 3215
Zero-point energy: 243.4 kcal/mol
Entropy at 298.15 K (vibrations below 60 cm^-1 counted as 60): 612.0 J/(mol K)
Rotational constants (GHz): 1.036, 0.074, 0.072